Computed reaction enthalpies from bond strengths (isolated molecules, 298.15 K, bond dissociation enthalpies in kJ/mol, from a machine-learned potential, ±2 kJ/mol)

O=CC(CC1CO1)C(=O)O + S → O=CS + O=C(O)CCC1CO1; broken C-C in O=CC(CC1CO1)C(=O)O 314, S-H in S 380; formed C-S in O=CS 309, C-H in O=C(O)CCC1CO1 397; ΔH 694 - 706 = -12 kJ/mol